Bond lengths and angles (computed, gas phase, atoms numbered as in the SMILES, hydrogens last):

**C#CCCC(=O)/C=C(\O)c1ccc([N+](=O)[O-])cc1**

bond: length (Å)
C1#C2: 1.205
C2-C3: 1.461
C3-C4: 1.524
C4-C5: 1.507
C5=O6: 1.238
C5-C7: 1.446
C7=C8: 1.363
C8-O9: 1.327
C8-C10: 1.475
C10:C11: 1.397
C11:C12: 1.386
C12:C13: 1.387
C13-N14: 1.469
N14=O15: 1.222
N14-O16: 1.222
C13:C17: 1.385
C17:C18: 1.387
C18:C10: 1.397

angle: value (degrees)
C1-C2-C3: 178.4
C2-C3-C4: 111.3
C3-C4-C5: 112.8
C4-C5-O6: 120.5
C4-C5-C7: 117.6
O6-C5-C7: 121.9
C5-C7-C8: 120.6
C7-C8-O9: 122.1
C7-C8-C10: 124.0
O9-C8-C10: 114.0
C8-C10-C11: 121.3
C8-C10-C18: 119.1
C11-C10-C18: 119.6
C10-C11-C12: 120.5

**CCc1nccc(NC(C)=O)n1**

bond: length (Å)
C1-C2: 1.528
C2-C3: 1.498
C3:N4: 1.336
N4:C5: 1.336
C5:C6: 1.383
C6:C7: 1.393
C7-N8: 1.389
N8-C9: 1.376
C9-C10: 1.508
C9=O11: 1.213
C7:N12: 1.334
N12:C3: 1.336

angle: value (degrees)
C1-C2-C3: 110.5
C2-C3-N4: 117.3
C2-C3-N12: 117.0
N4-C3-N12: 125.7
C3-N4-C5: 115.7
N4-C5-C6: 123.9
C5-C6-C7: 115.2
C6-C7-N8: 124.6
C6-C7-N12: 122.3
N8-C7-N12: 113.1
C7-N8-C9: 128.4
N8-C9-C10: 114.0
N8-C9-O11: 123.5
C10-C9-O11: 122.5